Reaction thermochemistry (computed, isolated molecules, 298.15 K, ±0.03 eV):

reaction: heat of reaction (eV), Gibbs energy of reaction (eV)
CC (ethane) + CC(C)c1cc(C#N)ccc1C(C)(C)C → CC(C)(C)c1ccc(C#N)cc1C(C)(C)C + C (methane): 0.530, 0.619
CC(C)(C)c1ccc(C#N)c(Cl)c1C(C)(C)C + Cl (hydrogen chloride) → CC(C)(C)c1ccc(C#N)cc1C(C)(C)C + ClCl (chlorine): 0.799, 0.787
CC(C)(C)c1cc(C#N)cc(Cl)c1C(C)(C)C + Cl (hydrogen chloride) → CC(C)(C)c1ccc(C#N)cc1C(C)(C)C + ClCl (chlorine): 0.864, 0.847
CC(C)(C)c1ccc(C#N)cc1C(C)(C)CCl + Cl (hydrogen chloride) → CC(C)(C)c1ccc(C#N)cc1C(C)(C)C + ClCl (chlorine): 1.242, 1.204
C=O (formaldehyde) + CCS(=O)(=O)NCCO → O=CCS(=O)(=O)NCCO + C (methane): -0.357, -0.289
CCO (ethanol) + CNS(=O)(=O)CC=O → O=CCS(=O)(=O)NCCO + C (methane): -0.288, -0.132
O=CCS(=O)(=O)NCC(O)Cl + Cl (hydrogen chloride) → O=CCS(=O)(=O)NCCO + ClCl (chlorine): 1.404, 1.405
O=S(=O)(CCO)NCCO → O=CCS(=O)(=O)NCCO + [H][H] (hydrogen): 0.870, 0.449
CC(C)CNC(=O)C(Cl)N(C)C + Cl (hydrogen chloride) → CC(C)CNC(=O)CN(C)C + ClCl (chlorine): 1.351, 1.341
CC(C)C (isobutane) + CNC(=O)CN(C)C → CC(C)CNC(=O)CN(C)C + C (methane): -0.226, -0.124
CC(=O)NCC(C)C + CN(C)C (trimethylamine) → CC(C)CNC(=O)CN(C)C + C (methane): -0.247, -0.129
CC(C)C(Cl)NC(=O)CN(C)C + Cl (hydrogen chloride) → CC(C)CNC(=O)CN(C)C + ClCl (chlorine): 1.398, 1.360
COC(=O)C(=O)C(=NO)C(C)=O + O (water) → COC(=O)C(=O)C(=O)C(C)=O + NO (hydroxylamine): 0.712, 0.635
COC(=O)C(=O)C(=O)C(C)(O)OC → COC(=O)C(=O)C(=O)C(C)=O + CO (methanol): 0.530, -0.072
CC(=O)C(=O)C(=O)C(=O)OCCl + Cl (hydrogen chloride) → COC(=O)C(=O)C(=O)C(C)=O + ClCl (chlorine): 1.154, 1.119
COC(=O)C(=O)C(=O)C(=O)CCl + Cl (hydrogen chloride) → COC(=O)C(=O)C(=O)C(C)=O + ClCl (chlorine): 0.981, 0.948
CCC(C)=O (2-butanone) + COC=Cc1ccc(C(F)(F)F)cc1 → CC(=O)CCOC=Cc1ccc(C(F)(F)F)cc1 + C (methane): -0.220, -0.091
CC(=O)CCOCC(Cl)c1ccc(C(F)(F)F)cc1 → CC(=O)CCOC=Cc1ccc(C(F)(F)F)cc1 + Cl (hydrogen chloride): 0.414, -0.102
C=COCCC(C)=O + Cc1ccc(C(F)(F)F)cc1 → CC(=O)CCOC=Cc1ccc(C(F)(F)F)cc1 + C (methane): -0.246, -0.089
CC(O)(C#N)CCOC=Cc1ccc(C(F)(F)F)cc1 → CC(=O)CCOC=Cc1ccc(C(F)(F)F)cc1 + C#N (hydrogen cyanide): 0.429, -0.098
CC1CCC(Cl)C([N+](=O)[O-])C1 + Cl (hydrogen chloride) → CC1CCCC([N+](=O)[O-])C1 + ClCl (chlorine): 1.298, 1.272
CC1CCCC(N)C1 + 2 O (water) → CC1CCCC([N+](=O)[O-])C1 + 3 [H][H] (hydrogen): 4.432, 4.281
CC1CCCC(Cl)([N+](=O)[O-])C1 + Cl (hydrogen chloride) → CC1CCCC([N+](=O)[O-])C1 + ClCl (chlorine): 1.183, 1.135